Torsional profiles, computed (gas phase, the rest relaxed at each angle, atoms numbered as in the SMILES, hydrogens last, ±0.4 kJ/mol)

**CO/C=C/[S@@](C)=O**

C3-C4-S5-C6 angle (degrees): torsional energy (kJ/mol)
- 0: 14
- 30: 16
- 60: 17
- 90: 8
- 120: 1
- 150: 3
- 180: 12
- 210: 8
- 240: 0
- 270: 5
- 300: 14
- 330: 17

**C[C@@H](F)N=O**

C1-C2-N4-O5 angle (degrees): torsional energy (kJ/mol)
- 0: 10
- 30: 5
- 60: 1
- 90: 1
- 120: 5
- 150: 11
- 180: 14
- 210: 6
- 240: 0
- 270: 4
- 300: 13
- 330: 16

**Fc1ccc(CCCl)cc1**

C5-C6-C7-Cl8 angle (degrees): torsional energy (kJ/mol)
- 0: 26
- 30: 15
- 60: 2
- 90: 7
- 120: 17
- 150: 8
- 180: 0
- 210: 8
- 240: 17
- 270: 7
- 300: 2
- 330: 15

**Cc1cccc(C=O)c1**

C5-C6-C7-O8 angle (degrees): torsional energy (kJ/mol)
- 0: 0
- 30: 7
- 60: 22
- 90: 33
- 120: 22
- 150: 6
- 180: 0
- 210: 6
- 240: 22
- 270: 33
- 300: 22
- 330: 7